# Isomers (computed, gas phase, 298.15 K, machine-learned potential, ±0.3 kcal/mol)

## C11H15NO

isomer,enthalpy above the lowest of these (kcal/mol)
C=C[C@@H](CC)N/C=C/c1ccco1,1.5
C=C[C@@H](CC)N/C=C\c1ccco1,0.0

## C10H16ClN3O5S2

isomer,enthalpy above the lowest of these (kcal/mol)
CC(=O)N[C@@H]1[C@H]2COCS[C@@]2(C=O)NC[C@]1(Cl)S(N)(=O)=O,6.5
CC(=O)N[C@@H]1[C@@H]2COCS[C@@]2(C=O)NC[C@@]1(Cl)S(N)(=O)=O,3.9
CC(=O)N[C@@H]1[C@@H]2COCS[C@]2(C=O)NC[C@]1(Cl)S(N)(=O)=O,5.9
CC(=O)N[C@@H]1[C@H]2COCS[C@@]2(C=O)NC[C@@]1(Cl)S(N)(=O)=O,0.0

## C11H12N4O3

isomer,enthalpy above the lowest of these (kcal/mol)
NC(=O)[C@@H]1CC[C@H](/C=C\C(=O)O)c2ncnnc21,0.1
NC(=O)[C@@H]1CC[C@@H](/C=C\C(=O)O)c2ncnnc21,1.7
NC(=O)[C@@H]1CC[C@@H](/C=C/C(=O)O)c2ncnnc21,0.0
NC(=O)[C@@H]1CC[C@H](/C=C/C(=O)O)c2ncnnc21,0.1